# Calculated tautomeric equilibria (isolated molecules, 298.15 K, ±1.5 kJ/mol)

tautomer A,tautomer B,ΔH (A to B) (kJ/mol),ΔG (A to B) (kJ/mol)
[N-]=[N+]=NC(=O)CCN,[N-]=[N+]=NC(O)=CCN,64,66